Calculated electron affinities of radicals (gas phase, 298.15 K, machine-learned potential, ±0.5 kcal/mol)

radical	anion	electron affinity (kcal/mol)
C#CCC1OC1C[NH]	C#CCC1OC1C[NH-]	25.6
C=C(C)C1[N]C1c1ccco1	C=C(C)C1[N-]C1c1ccco1	35.7
[C]#CCC1OC1CN	[C-]#CCC1OC1CN	76.0